## Calculated conformers (isolated molecules, atoms numbered as in the SMILES, hydrogens last, ±0.004 eV)

### CSCC(=N)C(C)=O

| conformer | shape | energy above the lowest (eV) |
| --- | --- | --- |
| 1 | C1-S2-C3-C4 75°; S2-C3-C4-N5 11°; C3-C4-C6-C7 -178° | 0.000 |
| 2 | C1-S2-C3-C4 69°; S2-C3-C4-N5 -99°; C3-C4-C6-C7 -163° | 0.055 |
| 3 | C1-S2-C3-C4 -68°; S2-C3-C4-N5 102°; C3-C4-C6-C7 -11°; hydrogen bond N5-H···O8 2.21 Å | 0.061 |
| 4 | C1-S2-C3-C4 179°; S2-C3-C4-N5 0°; C3-C4-C6-C7 -179° | 0.096 |

### CP(C)[C@H](Br)CB(O)O

| conformer | shape | energy above the lowest (eV) |
| --- | --- | --- |
| 1 | C1-P2-C4-Br5 -53°; P2-C4-C6-B7 -63°; C4-C6-B7-O8 -150°; C6-B7-O8-H19 -177°; C6-B7-O9-H20 2° | 0.000 |
| 2 | C1-P2-C4-Br5 -49°; P2-C4-C6-B7 -170°; C4-C6-B7-O8 -135°; C6-B7-O8-H19 5°; C6-B7-O9-H20 -179° | 0.076 |
| 3 | C1-P2-C4-Br5 -167°; P2-C4-C6-B7 -175°; C4-C6-B7-O8 -31°; C6-B7-O8-H19 -4°; C6-B7-O9-H20 177° | 0.081 |

### C#C[C@H](O)CSC

| conformer | shape | energy above the lowest (eV) |
| --- | --- | --- |
| 1 | C2-C3-O4-H10 -72°; C2-C3-C5-S6 72°; C3-C5-S6-C7 -90° | 0.000 |
| 2 | C2-C3-O4-H10 -167°; C2-C3-C5-S6 177°; C3-C5-S6-C7 74° | 0.007 |
| 3 | C2-C3-O4-H10 -60°; C2-C3-C5-S6 71°; C3-C5-S6-C7 101° | 0.036 |
| 4 | C2-C3-O4-H10 50°; C2-C3-C5-S6 -172°; C3-C5-S6-C7 -82° | 0.048 |
| 5 | C2-C3-O4-H10 178°; C2-C3-C5-S6 174°; C3-C5-S6-C7 -99° | 0.053 |

### CO[C@@](O)(/N=N/c1cccc2c1CCN2)[C@@]1(OC)CCCN1

| conformer | shape | energy above the lowest (eV) |
| --- | --- | --- |
| 1 | C1-O2-C3-O4 -58°; O2-C3-O4-H26 141°; O2-C3-N5-N6 -134°; N5-N6-C7-C8 -160°; O2-C3-C16-O17 -174°; hydrogen bond O4-H···N6 1.93 Å | 0.000 |
| 2 | C1-O2-C3-O4 -58°; O2-C3-O4-H26 144°; O2-C3-N5-N6 -136°; N5-N6-C7-C8 13°; O2-C3-C16-O17 -176°; hydrogen bond O4-H···N6 1.94 Å | 0.024 |
| 3 | C1-O2-C3-O4 -58°; O2-C3-O4-H26 134°; O2-C3-N5-N6 -137°; N5-N6-C7-C8 -10°; O2-C3-C16-O17 -172°; hydrogen bond O4-H···N6 1.89 Å | 0.082 |
| 4 | C1-O2-C3-O4 -55°; O2-C3-O4-H26 -83°; O2-C3-N5-N6 34°; N5-N6-C7-C8 -170°; O2-C3-C16-O17 -168°; hydrogen bond O4-H···N22 2.16 Å | 0.281 |
| 5 | C1-O2-C3-O4 -61°; O2-C3-O4-H26 132°; O2-C3-N5-N6 -137°; N5-N6-C7-C8 -1°; O2-C3-C16-O17 -79°; hydrogen bond O4-H···N6 1.87 Å | 0.290 |

### CN(C)c1ccnc2c1C[C@H](OC(F)(F)F)C2

| conformer | shape | energy above the lowest (eV) |
| --- | --- | --- |
| 1 | C1-N2-C4-C5 6°; C10-C11-O12-C13 87°; C11-O12-C13-F14 -178° | 0.000 |
| 2 | C1-N2-C4-C5 6°; C10-C11-O12-C13 159°; C11-O12-C13-F14 60° | 0.004 |
| 3 | C1-N2-C4-C5 129°; C10-C11-O12-C13 99°; C11-O12-C13-F14 -56° | 0.017 |
| 4 | C1-N2-C4-C5 -6°; C10-C11-O12-C13 147°; C11-O12-C13-F14 -64° | 0.022 |

### CC(=O)NC[C@](O)(Br)C#N

| conformer | shape | energy above the lowest (eV) |
| --- | --- | --- |
| 1 | C1-C2-N4-C5 -179°; C2-N4-C5-C6 -67°; N4-C5-C6-O7 75°; C5-C6-O7-H17 -30°; hydrogen bond O7-H···O3 1.71 Å | 0.000 |
| 2 | C1-C2-N4-C5 177°; C2-N4-C5-C6 80°; N4-C5-C6-O7 -57°; C5-C6-O7-H17 -15°; hydrogen bond O7-H···O3 1.82 Å | 0.005 |
| 3 | C1-C2-N4-C5 174°; C2-N4-C5-C6 -109°; N4-C5-C6-O7 -64°; C5-C6-O7-H17 175° | 0.178 |
| 4 | C1-C2-N4-C5 -175°; C2-N4-C5-C6 106°; N4-C5-C6-O7 -177°; C5-C6-O7-H17 176° | 0.186 |
| 5 | C1-C2-N4-C5 -175°; C2-N4-C5-C6 114°; N4-C5-C6-O7 58°; C5-C6-O7-H17 -179° | 0.196 |